Conformers (calculated, gas phase, atoms numbered as in the SMILES, hydrogens last, ±0.1 kcal/mol):

C=C[C@@H](S/C=C\CC(C)=O)C(=C)C

conformer,shape,ΔE (kcal/mol)
1,C1-C2-C3-S4 116°; C2-C3-S4-C5 -62°; C3-S4-C5-C6 -152°; C5-C6-C7-C8 -100°; C6-C7-C8-C9 79°,0.00
2,C1-C2-C3-S4 114°; C2-C3-S4-C5 176°; C3-S4-C5-C6 -169°; C5-C6-C7-C8 160°; C6-C7-C8-C9 -173°,0.42
3,C1-C2-C3-S4 -4°; C2-C3-S4-C5 -72°; C3-S4-C5-C6 156°; C5-C6-C7-C8 102°; C6-C7-C8-C9 -77°,0.49
4,C1-C2-C3-S4 -4°; C2-C3-S4-C5 -177°; C3-S4-C5-C6 -155°; C5-C6-C7-C8 148°; C6-C7-C8-C9 -171°,0.61
5,C1-C2-C3-S4 -139°; C2-C3-S4-C5 50°; C3-S4-C5-C6 158°; C5-C6-C7-C8 102°; C6-C7-C8-C9 -80°,0.69

C=C[C@@H](S/C=C/CC(C)=O)C(C)(C)C

conformer,shape,ΔE (kcal/mol)
1,C1-C2-C3-S4 113°; C2-C3-S4-C5 -66°; C3-S4-C5-C6 -145°; C5-C6-C7-C8 112°; C6-C7-C8-C9 -78°,0.00
2,C1-C2-C3-S4 114°; C2-C3-S4-C5 -68°; C3-S4-C5-C6 -147°; C5-C6-C7-C8 108°; C6-C7-C8-C9 46°,0.53
3,C1-C2-C3-S4 113°; C2-C3-S4-C5 -67°; C3-S4-C5-C6 -146°; C5-C6-C7-C8 -107°; C6-C7-C8-C9 -64°,0.56
4,C1-C2-C3-S4 116°; C2-C3-S4-C5 -62°; C3-S4-C5-C6 144°; C5-C6-C7-C8 131°; C6-C7-C8-C9 -170°,0.76
5,C1-C2-C3-S4 109°; C2-C3-S4-C5 -70°; C3-S4-C5-C6 134°; C5-C6-C7-C8 104°; C6-C7-C8-C9 61°,0.79